Geometry, computed (isolated molecules, Å, at the energy minimum):

19
C6H9FO2S
O 0.5028 1.2009 -0.1849
H -2.6341 1.2122 1.7613
C 1.2768 0.8179 -1.2356
F 3.1872 1.7941 -0.3128
S -1.0539 -1.6919 0.0713
H -2.7895 -0.6150 2.0274
C 2.5749 1.0954 -1.2820
C -2.3468 0.2075 1.4816
H 0.8179 0.2210 -2.0111
H 3.2212 0.7783 -2.0823
H 0.8886 -2.7853 0.8023
C 0.4841 -1.7953 1.0004
H -1.3586 2.0257 -0.1034
H -1.1234 0.8512 -1.4162
H 0.2518 -1.6854 2.0581
C -0.9023 1.0734 -0.3716
C -1.4735 -0.0030 0.4990
H 1.1699 -1.0217 0.6680
O -0.6932 -1.6798 -1.3696
SMILES: C=C(CO/C=C\F)[S@](C)=O

16
C5H6FNO3
C -1.0666 -0.2555 0.5673
H -1.2060 0.6849 -1.8018
O -1.0584 1.2899 2.6910
F 0.8926 -1.7302 -2.6297
H 2.3223 0.2769 1.2420
C 0.1652 -0.6077 -2.7035
C 1.4550 -0.1152 0.7356
C -0.6435 -0.2364 -1.7185
H -1.7136 0.6017 0.3708
N 0.0938 1.0834 2.3217
O 1.0905 1.5436 2.8502
H -1.5855 -0.9103 1.2628
H 1.5692 -0.7730 -0.1119
O -0.8403 -1.0023 -0.6117
C 0.2382 0.2045 1.1547
H 0.2872 -0.0543 -3.6191
SMILES: C=C(CO/C=C\F)[N+](=O)[O-]

24
C11H10F2O
H 0.8542 -0.3338 -3.1015
H 0.3770 0.6376 1.4622
H -1.2401 -2.4969 -0.9691
C 0.5479 -0.4746 -1.0209
C 0.1760 -0.5960 -2.3011
H 1.4776 2.2036 -1.9738
C -0.3350 -0.8676 0.1009
H -1.1182 -0.0472 3.3186
C -2.0050 -1.6232 2.1835
C -0.2972 -0.1951 1.3273
H 0.5501 4.2792 -1.0330
F -2.8115 -1.9920 3.1919
O 1.8847 1.3599 -0.0962
C 1.4041 2.3384 -0.9027
C -1.2239 -1.9385 -0.0437
H -0.8060 -0.9512 -2.5797
H -2.7451 -3.1548 0.8901
C -1.1352 -0.5669 2.3724
C -2.0649 -2.3225 0.9915
C 1.9175 0.0653 -0.7037
H 2.5150 0.1098 -1.6179
H 2.4261 -0.5642 0.0230
C 0.8872 3.4618 -0.4188
F 0.7647 3.6688 0.9008
SMILES: C=C(CO/C=C\F)c1ccc(F)cc1

21
C9H9FOS
H -0.0071 1.2338 1.1438
H 3.1505 1.3525 -0.8198
C 1.8271 1.8748 -2.3620
H 0.3316 -0.4120 -2.2707
C 0.2066 -0.0611 -1.2435
H -0.4918 -2.5092 -1.9992
S -1.7630 -1.7964 1.9595
C -0.4901 -1.1076 -0.4273
H 0.9135 1.7927 -2.9249
H -2.2568 -0.9039 4.1709
H -0.3781 0.8655 -1.2588
H -0.9888 1.3192 3.5783
C -0.8582 -0.7391 0.9382
H -1.3113 -3.0624 -0.4393
C -0.5818 0.4374 1.5901
C -0.7806 -2.2918 -0.9815
C -1.1030 0.4805 2.9098
F 2.6699 2.8120 -2.8436
O 1.4816 0.2048 -0.6728
C 2.1955 1.1751 -1.2903
C -1.7657 -0.6649 3.2432
SMILES: C=C(CO/C=C/F)c1cccs1

25
C8H13NO3
H 2.7558 -3.4479 1.4301
N 2.1927 -1.6711 0.5301
O -1.1284 -0.0093 0.6481
H -0.0187 1.6779 0.2174
H 1.4734 -2.5689 2.2680
H -0.5747 0.7659 -1.1825
H -4.0661 2.3669 0.2877
C 2.9519 -1.9803 -0.6689
H 1.4040 0.0561 -0.3310
C -1.9126 3.1485 -1.1165
O -3.0029 3.9358 -1.1904
H 3.2264 -1.0558 -1.1735
H 3.8640 -2.5057 -0.3919
C -0.8577 1.0957 -0.1775
O -0.8904 3.4024 -1.7080
H 1.1015 -3.4752 0.7856
C -3.2218 1.7031 0.3870
H -2.7591 4.6659 -1.7721
C 1.8563 -2.8530 1.2891
H -0.4153 -1.7368 1.4065
C 1.1317 -0.7867 0.2882
C -2.0800 1.9587 -0.2533
H 2.3856 -2.6048 -1.3728
H -3.3099 0.8265 1.0097
C -0.1055 -0.9080 0.7911
SMILES: C=C(CO/C=C/N(C)C)C(=O)O

29
C10H17NO
C 0.4975 -0.7063 -1.9489
H -2.7522 -2.3231 3.0050
H 0.7440 1.0774 0.2042
H -1.3185 -2.2230 4.0268
C 2.4099 1.8965 -0.9718
C 1.3196 2.9263 -0.8457
H 0.1973 -0.1536 2.3478
C 0.3100 -1.2403 2.2195
H -2.7129 -1.6547 0.8636
H 2.8346 1.7490 -1.9539
C 0.2729 0.7790 -1.8856
H 1.0507 3.4700 -1.7382
C 0.9751 1.4713 -0.7768
H 1.2659 3.4980 0.0677
H -0.0956 -1.1499 -2.7540
H -0.9731 0.8355 -3.5811
H 3.0949 1.7680 -0.1480
C -1.8254 -1.7789 3.1723
H -2.0689 -0.7360 3.4187
H -0.6543 2.4621 -2.7632
O 0.1995 -1.3509 -0.7151
H 1.5508 -0.9208 -2.1277
C -0.4921 1.3940 -2.7892
H -1.8152 -1.1854 -1.2361
C -1.1364 -1.3476 -0.4093
H 0.9714 -1.4236 1.3810
N -0.9722 -1.8863 2.0042
H 0.7573 -1.6465 3.1250
C -1.6346 -1.6003 0.8089
SMILES: C=C(CO/C=C\N(C)C)C1CC1